## Calculated enthalpies of isomers (isolated molecules, 298.15 K)

### C14H19NS (±0.3 kcal/mol)

isomer: ΔH relative to the lowest isomer listed (kcal/mol)
- c1ccc(C[C@@]23CCSCCC[C@@H]2C3)nc1: 0.0
- c1ccc(C[C@@]23CCSCCC[C@H]2C3)nc1: 4.2

### C5H8N2O (±0.18 kcal/mol)

- CC/C(CC#N)=N/O: 0.0
- CC/C(CC#N)=N\O: 0.5

### C6H9NO3 (±0.2 kcal/mol)

- CO[C@@H](C=O)/C=C\C(N)=O: 0.0
- CO[C@@H](C=O)/C=C/C(N)=O: 0.2

### C10H12O3 (±0.6 kcal/mol)

- O=C(O)CCc1cccc(CO)c1: 0.0
- CC(=O)OCCc1cccc(O)c1: 2.6
- COC(=O)CCc1cccc(O)c1: 4.9
- COc1cccc(CCC(=O)O)c1: 5.7
- CC(=O)Oc1cccc(CCO)c1: 7.6
- COc1cccc(COC(C)=O)c1: 14.5